Calculated conformers (gas phase, atoms numbered as in the SMILES, hydrogens last, from a machine-learned potential, ±0.004 eV)

C[Si](C)(C)[C@@H]1C[C@@H]2CCSC[C@@H]2[C@@H](CNc2cnn[nH]2)S1

conformer: shape | relative energy (eV)
- 1: C1-Si2-C5-C6 -60°; C12-C13-C14-N15 47°; C13-C14-N15-C16 103°; C14-N15-C16-C17 146° | 0.000
- 2: C1-Si2-C5-C6 -53°; C12-C13-C14-N15 -170°; C13-C14-N15-C16 65°; C14-N15-C16-C17 21° | 0.079
- 3: C1-Si2-C5-C6 49°; C12-C13-C14-N15 -89°; C13-C14-N15-C16 -69°; C14-N15-C16-C17 -15° | 0.094
- 4: C1-Si2-C5-C6 -52°; C12-C13-C14-N15 -170°; C13-C14-N15-C16 -180°; C14-N15-C16-C17 -10° | 0.124
- 5: C1-Si2-C5-C6 66°; C12-C13-C14-N15 -171°; C13-C14-N15-C16 180°; C14-N15-C16-C17 -8° | 0.177

C[Si](C)(C)[C@@H]1C[C@@H]2CCSC[C@H]2[C@H](CNc2cnn[nH]2)S1

- 1: C1-Si2-C5-C6 57°; C12-C13-C14-N15 -53°; C13-C14-N15-C16 -179°; C14-N15-C16-C17 -8°; Si2 on C5 equatorial; C8 on C7 equatorial; C11 on C12 equatorial; C14 on C13 equatorial; C6 on C7 equatorial; C13 on C12 equatorial | 0.000
- 2: C1-Si2-C5-C6 61°; C12-C13-C14-N15 176°; C13-C14-N15-C16 179°; C14-N15-C16-C17 8°; Si2 on C5 equatorial; C8 on C7 equatorial; C11 on C12 equatorial; C14 on C13 equatorial; C6 on C7 equatorial; C13 on C12 equatorial | 0.025
- 3: C1-Si2-C5-C6 176°; C12-C13-C14-N15 105°; C13-C14-N15-C16 76°; C14-N15-C16-C17 168°; Si2 on C5 equatorial; C8 on C7 equatorial; C11 on C12 equatorial; C14 on C13 equatorial; C6 on C7 equatorial; C13 on C12 equatorial | 0.027
- 4: C1-Si2-C5-C6 58°; C12-C13-C14-N15 -54°; C13-C14-N15-C16 -174°; C14-N15-C16-C17 155°; Si2 on C5 equatorial; C8 on C7 equatorial; C11 on C12 equatorial; C14 on C13 equatorial; C6 on C7 equatorial; C13 on C12 equatorial | 0.054
- 5: C1-Si2-C5-C6 56°; C12-C13-C14-N15 93°; C13-C14-N15-C16 74°; C14-N15-C16-C17 -3°; Si2 on C5 equatorial; C8 on C7 equatorial; C11 on C12 equatorial; C14 on C13 equatorial; C6 on C7 equatorial; C13 on C12 equatorial | 0.073

C[Si](C)(C)C[C@@H](O)[C@H](O)S(C)(=O)=O

- 1: C1-Si2-C5-C6 160°; Si2-C5-C6-O7 54°; C5-C6-O7-H26 -174°; C5-C6-C8-O9 -75°; C6-C8-O9-H28 -29°; hydrogen bond O7-H···O13 2.03 Å; hydrogen bond O9-H···O7 2.07 Å | 0.000
- 2: C1-Si2-C5-C6 -75°; Si2-C5-C6-O7 -65°; C5-C6-O7-H26 -166°; C5-C6-C8-O9 -82°; C6-C8-O9-H28 -28°; hydrogen bond O7-H···O13 2.12 Å; hydrogen bond O9-H···O7 1.99 Å | 0.084
- 3: C1-Si2-C5-C6 42°; Si2-C5-C6-O7 52°; C5-C6-O7-H26 68°; C5-C6-C8-O9 -74°; C6-C8-O9-H28 -174° | 0.138
- 4: C1-Si2-C5-C6 57°; Si2-C5-C6-O7 155°; C5-C6-O7-H26 68°; C5-C6-C8-O9 -78°; C6-C8-O9-H28 -173° | 0.169
- 5: C1-Si2-C5-C6 42°; Si2-C5-C6-O7 54°; C5-C6-O7-H26 173°; C5-C6-C8-O9 -176°; C6-C8-O9-H28 -174°; hydrogen bond O7-H···O9 2.20 Å; hydrogen bond O9-H···O12 2.24 Å | 0.182